# Conformers, calculated (gas phase, atoms numbered as in the SMILES, hydrogens last, from a machine-learned potential, ±0.1 kcal/mol)

## CS/C=C\[C@H]1C[C@H]1C(C)=O

conformer: shape, ΔE (kcal/mol)
- 1: C1-S2-C3-C4 -154°; C3-C4-C5-C6 162°; C6-C7-C8-C9 -167°, 0.00
- 2: C1-S2-C3-C4 -152°; C3-C4-C5-C6 158°; C6-C7-C8-C9 -166°, 0.01
- 3: C1-S2-C3-C4 162°; C3-C4-C5-C6 146°; C6-C7-C8-C9 -165°, 0.16

## CS/C=C/[C@H]1C[C@H]1C(C)C

- 1: C1-S2-C3-C4 0°; C3-C4-C5-C6 21°; C6-C7-C8-C9 155°, 0.00
- 2: C1-S2-C3-C4 138°; C3-C4-C5-C6 150°; C6-C7-C8-C9 -86°, 0.70
- 3: C1-S2-C3-C4 -135°; C3-C4-C5-C6 148°; C6-C7-C8-C9 -86°, 0.76
- 4: C1-S2-C3-C4 -143°; C3-C4-C5-C6 12°; C6-C7-C8-C9 -82°, 1.26

## CS/C=C/[C@H]1C[C@@H]1C(C)C

- 1: C1-S2-C3-C4 136°; C3-C4-C5-C6 147°; C6-C7-C8-C9 84°, 0.00
- 2: C1-S2-C3-C4 -145°; C3-C4-C5-C6 -100°; C6-C7-C8-C9 82°, 1.25
- 3: C1-S2-C3-C4 135°; C3-C4-C5-C6 146°; C6-C7-C8-C9 -156°, 1.50
- 4: C1-S2-C3-C4 176°; C3-C4-C5-C6 -31°; C6-C7-C8-C9 -154°, 2.47

## CS/C=C\[C@H]1C[C@H]1C(C)C

- 1: C1-S2-C3-C4 -157°; C3-C4-C5-C6 167°; C6-C7-C8-C9 153°, 0.00
- 2: C1-S2-C3-C4 -171°; C3-C4-C5-C6 176°; C6-C7-C8-C9 152°, 0.09
- 3: C1-S2-C3-C4 65°; C3-C4-C5-C6 158°; C6-C7-C8-C9 153°, 1.37
- 4: C1-S2-C3-C4 179°; C3-C4-C5-C6 67°; C6-C7-C8-C9 157°, 1.41

## CS/C=C/[C@H]1C[C@H]1CN

- 1: C1-S2-C3-C4 1°; C3-C4-C5-C6 22°; C6-C7-C8-N9 152°; C7-C8-N9-H21 -55°, 0.00
- 2: C1-S2-C3-C4 139°; C3-C4-C5-C6 153°; C6-C7-C8-N9 150°; C7-C8-N9-H21 -64°, 0.22
- 3: C1-S2-C3-C4 -141°; C3-C4-C5-C6 148°; C6-C7-C8-N9 150°; C7-C8-N9-H21 -63°, 0.29
- 4: C1-S2-C3-C4 -139°; C3-C4-C5-C6 146°; C6-C7-C8-N9 9°; C7-C8-N9-H21 -72°, 2.06
- 5: C1-S2-C3-C4 140°; C3-C4-C5-C6 153°; C6-C7-C8-N9 -83°; C7-C8-N9-H21 -178°, 2.11

## CS/C=C\[C@H]1C[C@H]1CN

- 1: C1-S2-C3-C4 -175°; C3-C4-C5-C6 -172°; C6-C7-C8-N9 150°; C7-C8-N9-H21 -53°, 0.00
- 2: C1-S2-C3-C4 -159°; C3-C4-C5-C6 171°; C6-C7-C8-N9 -89°; C7-C8-N9-H21 63°, 1.29
- 3: C1-S2-C3-C4 178°; C3-C4-C5-C6 56°; C6-C7-C8-N9 -85°; C7-C8-N9-H21 60°, 2.07
- 4: C1-S2-C3-C4 -178°; C3-C4-C5-C6 79°; C6-C7-C8-N9 154°; C7-C8-N9-H21 -52°, 2.10